## Reaction enthalpies from bond strengths (computed, isolated molecules, 298.15 K, bond dissociation enthalpies in kcal/mol, machine-learned potential, ±0.5 kcal/mol)

CC(=O)CCC(C)=S + N → CN + CC(=O)CCC=S; broken C-C in CC(=O)CCC(C)=S 86.0, N-H in N 107.2; formed C-N in CN 84.2, C-H in CC(=O)CCC=S 90.6; ΔH 193.2 - 174.8 = 18.4 kcal/mol